Relaxed molecules, calculated positions (Å). Atoms in no particular order

{"atoms": ["O", "C", "C", "C", "H", "H", "H", "C", "C", "H", "H", "H", "H", "H", "C", "H", "O", "C", "H", "C", "H", "H", "S"],
 "positions": [[-1.356, 1.666, 3.43], [-0.862, -1.038, -1.365], [0.264, 3.368, 2.251], [0.361, -3.213, -1.976], [0.743, 3.572, 1.295], [1.226, -0.659, 0.454], [-0.336, 4.218, 2.567], [0.036, -0.015, -1.974], [-0.492, 0.199, -0.57], [-0.833, -2.876, -0.171], [0.998, 3.122, 3.015], [-1.887, -1.062, -1.713], [-0.356, 0.617, -2.756], [0.503, -2.822, -2.975], [0.397, 0.785, 1.695], [1.101, 0.621, 2.503], [1.093, -2.524, -0.958], [-0.33, -2.378, -0.993], [0.347, -4.29, -1.874], [0.438, 0.077, 0.563], [-1.277, 0.932, -0.462], [1.081, -0.277, -2.056], [-0.859, 1.976, 2.068]]}

SMILES: C[S@](=O)/C=C\[C@H]1C[C@H]1[C@H]1CO1


{"atoms": ["C", "C", "H", "C", "O", "H", "O", "H", "C", "C", "F", "H", "H", "C", "F", "C", "H", "C", "S", "F", "C", "H"],
 "positions": [[-1.037, -1.546, -0.703], [0.032, -1.367, 1.637], [0.971, 2.679, 1.351], [-0.517, 1.134, 1.315], [1.557, 0.415, 2.21], [-2.011, -1.193, -0.398], [-1.702, 0.935, 1.424], [1.142, -2.604, -3.03], [0.615, -2.284, -2.147], [0.059, 2.44, 0.81], [-0.673, 2.094, -1.402], [-0.682, 3.226, 0.927], [-1.363, -1.831, -2.875], [-0.685, -1.883, -2.038], [0.956, 3.469, -1.095], [0.407, 2.335, -0.655], [0.723, -2.0, 2.19], [0.0, -1.709, 0.175], [1.415, -2.254, -0.635], [1.279, 1.348, -0.884], [0.487, 0.065, 1.772], [-0.97, -1.466, 2.05]]}

SMILES: O=C(Cc1cccs1)C(=O)CC(F)(F)F


{"atoms": ["N", "N", "C", "H", "H", "C", "C", "H", "Si", "H", "O", "H", "H", "H", "O", "H", "H", "H", "C"],
 "positions": [[-0.222, -0.651, -0.925], [-1.895, 0.834, -0.934], [-0.687, 0.622, -0.564], [0.658, -3.415, -0.169], [-0.465, 2.236, 2.73], [0.855, -1.318, -0.405], [1.028, -2.723, -0.925], [-0.176, 2.573, 0.002], [0.297, 1.194, 2.01], [0.498, -2.901, -1.857], [-2.313, 2.129, -0.577], [1.213, 1.487, -0.242], [-3.203, 2.153, -0.932], [1.692, 1.232, 2.478], [1.608, -0.84, 0.423], [2.089, -2.91, -1.061], [-0.324, -0.108, 2.312], [-0.855, -1.166, -1.514], [0.203, 1.567, 0.154]]}

SMILES: CC(=O)N/C(C[SiH3])=N/O